Calculated conformers (gas phase, atoms numbered as in the SMILES, hydrogens last, ±0.4 kJ/mol)

C[C@](CC(=O)[C@@H]1CCCN1)(Nc1nnno1)c1cc(NN)nnn1

conformer	shape	ΔE (kJ/mol)
1	C1-C2-C3-C4 -177°; C2-C3-C4-O5 50°; C3-C4-C6-C7 151°; C1-C2-N11-C12 -56°; C2-N11-C12-N13 10°; hydrogen bond N10-H···N24 2.26 Å; hydrogen bond N11-H···O5 1.87 Å	0.0
2	C1-C2-C3-C4 169°; C2-C3-C4-O5 18°; C3-C4-C6-C7 -168°; C1-C2-N11-C12 64°; C2-N11-C12-N13 5°	6.6
3	C1-C2-C3-C4 174°; C2-C3-C4-O5 -120°; C3-C4-C6-C7 157°; C1-C2-N11-C12 -78°; C2-N11-C12-N13 -168°; hydrogen bond N11-H···N10 1.86 Å	16.5
4	C1-C2-C3-C4 -63°; C2-C3-C4-O5 -35°; C3-C4-C6-C7 -78°; C1-C2-N11-C12 -54°; C2-N11-C12-N13 -22°; hydrogen bond N11-H···O5 1.94 Å	19.6
5	C1-C2-C3-C4 51°; C2-C3-C4-O5 29°; C3-C4-C6-C7 -170°; C1-C2-N11-C12 -176°; C2-N11-C12-N13 -18°	21.3

C[C@](CC(=O)[C@H]1CCSC1)(c1csc([N+](=O)[O-])c1)c1cnsn1

conformer	shape	ΔE (kJ/mol)
1	C1-C2-C3-C4 68°; C2-C3-C4-O5 -12°; C3-C4-C6-C7 159°; C1-C2-C11-C12 -131°; S13-C14-N15-O16 -180°	0.0
2	C1-C2-C3-C4 67°; C2-C3-C4-O5 -13°; C3-C4-C6-C7 153°; C1-C2-C11-C12 -150°; S13-C14-N15-O16 179°	0.5
3	C1-C2-C3-C4 -70°; C2-C3-C4-O5 22°; C3-C4-C6-C7 90°; C1-C2-C11-C12 9°; S13-C14-N15-O16 178°	0.7
4	C1-C2-C3-C4 175°; C2-C3-C4-O5 -11°; C3-C4-C6-C7 157°; C1-C2-C11-C12 -159°; S13-C14-N15-O16 -180°	1.8
5	C1-C2-C3-C4 68°; C2-C3-C4-O5 -14°; C3-C4-C6-C7 55°; C1-C2-C11-C12 -130°; S13-C14-N15-O16 180°	2.8